# Computed bonds broken and formed (gas phase, 298.15 K, bond dissociation enthalpies in kcal/mol, machine-learned potential, ±0.8 kcal/mol)

C#Cc1cc2cccc(C)c2c(C(=O)NC2CCCCC2)n1 + chloromethane (CCl) -> methane (C) + C#Cc1cc2ccc(Cl)c(C)c2c(C(=O)NC2CCCCC2)n1; broken H-C in C#Cc1cc2cccc(C)c2c(C(=O)NC2CCCCC2)n1 112.5, C-Cl in chloromethane (CCl) 83.6; formed H-C in methane (C) 104.7, C-Cl in C#Cc1cc2ccc(Cl)c(C)c2c(C(=O)NC2CCCCC2)n1 96.0; ΔH 196.1 - 200.7 = -4.6 kcal/mol